Tautomers, calculated (gas phase, 298.15 K, ±4 kJ/mol)

| tautomer A | tautomer B | ΔH (A to B) (kJ/mol) | ΔG (A to B) (kJ/mol) |
| --- | --- | --- | --- |
| CSc1cc(N=C(O)c2nnn[nH]2)ccc1OC(C)N | CSc1cc(NC(=O)c2nnn[nH]2)ccc1OC(C)N | -64.7 | -63.8 |
| CSc1cc(NC(O)=C2N=NN=N2)ccc1OC(C)N | CSc1cc(NC(=O)c2nnn[nH]2)ccc1OC(C)N | -88.7 | -89.4 |
| C=C(O)Oc1nc(C2CC2)cs1 | CC(=O)Oc1nc(C2CC2)cs1 | -92.8 | -96.7 |
| [O-][N+](O)=CC=Cc1cccc(C2CC2)c1 | O=[N+]([O-])CC=Cc1cccc(C2CC2)c1 | -25.5 | -25.1 |
| CCCC1CC(=C(C)O)SCC1NOC(=O)c1ncns1 | CCCC1CC(C(C)=O)SCC1NOC(=O)c1ncns1 | -36.9 | -39.5 |
| C=C(O)C1CC(CCC)C(NOC(=O)c2ncns2)CS1 | CCCC1CC(C(C)=O)SCC1NOC(=O)c1ncns1 | -60.4 | -65.8 |